Calculated geometry (gas phase, Å, at the energy minimum)

C#C/N=C\C=C/C(=O)O, C6H5NO2

14
C6H5NO2
H -3.508 0.053 -2.255
C 0.206 -0.849 0.799
N 1.149 -1.158 1.625
H -0.655 -1.500 0.771
C 3.287 0.200 1.895
H 4.197 0.724 2.049
C 0.243 0.310 -0.082
O -2.358 -1.052 -0.641
C 2.253 -0.401 1.721
C -1.976 -0.052 -1.195
O -2.698 0.569 -2.150
H -0.563 1.556 -1.566
C -0.706 0.672 -0.963
H 1.130 0.927 -0.007

Rotational constants (GHz): 5.997, 0.705, 0.631

C#C/N=C/C=C/C(F)F, C6H5F2N

14
C6H5F2N
N 1.478 0.983 -1.044
C 0.506 0.749 -0.235
F -1.514 -2.703 2.065
C 2.482 3.318 -1.237
F -2.950 -2.224 0.495
H -1.141 -2.969 0.127
C 1.971 2.231 -1.109
H 0.076 1.530 0.393
H -1.504 -0.131 1.328
C -1.623 -2.250 0.788
H 0.398 -1.342 -0.778
C -1.055 -0.880 0.687
C -0.047 -0.588 -0.141
H 2.922 4.277 -1.339

Rotational constants (GHz): 7.672, 0.482, 0.471

C#C/N=C\C=C/C(F)F, C6H5F2N

14
C6H5F2N
H 2.481 3.805 0.789
C 2.223 2.930 0.247
C -1.133 -0.670 0.663
H -0.899 -2.139 -0.943
H -1.739 -0.481 1.540
C -1.508 -1.909 -0.074
F -1.442 -2.969 0.775
C 1.920 1.932 -0.363
H 0.026 1.045 0.953
F -2.801 -1.812 -0.483
H 0.608 -0.801 -1.490
C 0.732 0.039 -0.818
N 1.681 0.854 -1.128
C -0.149 0.176 0.331

Rotational constants (GHz): 5.097, 0.610, 0.604